## Heats of reaction, calculated (gas phase, 298.15 K, ±3 kJ/mol)

reaction: type; heat of reaction (kJ/mol); Gibbs energy of reaction (kJ/mol)
C#CCCC(NCF)OC → C#CCCC(=NCF)OC + [H][H]: reverse of the hydrogenation of the C=N bond; 73; 38
C=CCCC(=NCF)OC → C#CCCC(=NCF)OC + [H][H]: reverse of the hydrogenation of the C#C bond to C=C; 169; 132
COC(O)(CO)C(O)OC(C)=O → CC(=O)OC(O)C(=O)CO + CO: reverse of the addition of methanol to the carbonyl group; 53; -4
CC + O=COC(O)C(=O)CO → CC(=O)OC(O)C(=O)CO + C: reverse of the exchange of groups with methane; -47; -43